Bond strengths (computed, isolated molecules, 298.15 K, ±2 kJ/mol)

NCC1CCN(S)CC1:

bond  radicals formed           bond dissociation enthalpy (kJ/mol)
N-S   NCC1CC[N]CC1 + [SH]       265
S-H   NCC1CCN([S])CC1 + [H]     294
C-C   [CH2]N + SN1CC[CH]CC1     343
C-N   [NH2] + [CH2]C1CCN(S)CC1  359
C-H   N[CH]C1CCN(S)CC1 + [H]    386
C-H   NCC1C[CH]N(S)CC1 + [H]    391
C-H   NC[C]1CCN(S)CC1 + [H]     409
N-H   [NH]CC1CCN(S)CC1 + [H]    415
C-H   NCC1[CH]CN(S)CC1 + [H]    420

NCC1CCNCC1:

bond  radicals formed        bond dissociation enthalpy (kJ/mol)
C-C   [CH2]N + [CH]1CCNCC1   341
C-N   [NH2] + [CH2]C1CCNCC1  359
C-H   NCC1C[CH]NCC1 + [H]    384
C-H   N[CH]C1CCNCC1 + [H]    386
N-H   NCC1CC[N]CC1 + [H]     398
C-H   NC[C]1CCNCC1 + [H]     409
N-H   [NH]CC1CCNCC1 + [H]    414
C-H   NCC1[CH]CNCC1 + [H]    419